Conformers (computed, gas phase, atoms numbered as in the SMILES, hydrogens last, machine-learned potential, ±0.004 eV)

**C(=N\[C@]12CCCCC[C@@H]1CCCC2)/c1ncno1**

{"conformer": "1", "shape": "C1-N2-C3-C4 -88°; N2-C1-C14-N15 -180°; N2 on C3 axial; C4 on C3 equatorial; C8 on C9 equatorial", "relative_energy_ev": 0.000}
{"conformer": "2", "shape": "C1-N2-C3-C4 -61°; N2-C1-C14-N15 -179°; N2 on C3 axial; C4 on C3 equatorial; C8 on C9 equatorial", "relative_energy_ev": 0.034}
{"conformer": "3", "shape": "C1-N2-C3-C4 -36°; N2-C1-C14-N15 -180°; N2 on C3 axial; C4 on C3 equatorial; C8 on C9 equatorial", "relative_energy_ev": 0.063}
{"conformer": "4", "shape": "C1-N2-C3-C4 -88°; N2-C1-C14-N15 1°; N2 on C3 axial; C4 on C3 equatorial; C8 on C9 equatorial", "relative_energy_ev": 0.064}
{"conformer": "5", "shape": "C1-N2-C3-C4 -61°; N2-C1-C14-N15 1°; N2 on C3 axial; C4 on C3 equatorial; C8 on C9 equatorial", "relative_energy_ev": 0.098}

**N#C[C@H]1CC[C@@H](C#Cc2ccsc2)C1**

{"conformer": "1", "shape": "differs in other angles", "relative_energy_ev": 0.000}
{"conformer": "2", "shape": "differs in other angles", "relative_energy_ev": 0.001}
{"conformer": "3", "shape": "differs in other angles", "relative_energy_ev": 0.007}
{"conformer": "4", "shape": "differs in other angles", "relative_energy_ev": 0.020}

**C=C[C@H](N/C=C/C(C)=O)P(C)C**

{"conformer": "1", "shape": "C1-C2-C3-N4 -127°; C2-C3-N4-C5 76°; C3-N4-C5-C6 4°; C5-C6-C7-C8 177°; C2-C3-P10-C11 -161°", "relative_energy_ev": 0.000}
{"conformer": "2", "shape": "C1-C2-C3-N4 7°; C2-C3-N4-C5 81°; C3-N4-C5-C6 -4°; C5-C6-C7-C8 178°; C2-C3-P10-C11 78°", "relative_energy_ev": 0.008}
{"conformer": "3", "shape": "C1-C2-C3-N4 14°; C2-C3-N4-C5 77°; C3-N4-C5-C6 -12°; C5-C6-C7-C8 -178°; C2-C3-P10-C11 -57°", "relative_energy_ev": 0.035}
{"conformer": "4", "shape": "C1-C2-C3-N4 7°; C2-C3-N4-C5 79°; C3-N4-C5-C6 2°; C5-C6-C7-C8 0°; C2-C3-P10-C11 79°", "relative_energy_ev": 0.052}
{"conformer": "5", "shape": "C1-C2-C3-N4 0°; C2-C3-N4-C5 90°; C3-N4-C5-C6 -170°; C5-C6-C7-C8 179°; C2-C3-P10-C11 78°", "relative_energy_ev": 0.053}